## Enthalpies of homolysis, computed (isolated molecules, 298.15 K, ±2 kJ/mol)

### CCN(C=O)CCF

| bond | radicals formed | enthalpy of homolysis (kJ/mol) |
| --- | --- | --- |
| C-C | [CH3] (methyl radical) + [CH2]N(C=O)CCF | 350 |
| C-N | [CH2]C (ethyl radical) + O=C[N]CCF | 395 |
| C-N | CC[N]CCF + [CH]=O (formyl radical) | 393 |
| C-N | CC[N]C=O + [CH2]CF | 395 |
| C-C | [CH2]N(C=O)CC + [CH2]F | 356 |
| C-F | [CH2]CN(C=O)CC + [F] (fluorine atom) | 475 |
| C-H | [CH2]CN(C=O)CCF + [H] (hydrogen atom) | 426 |
| C-H | C[CH]N(C=O)CCF + [H] (hydrogen atom) | 391 |
| C-H | CCN([C]=O)CCF + [H] (hydrogen atom) | 397 |
| C-H | CCN([CH]CF)C=O + [H] (hydrogen atom) | 391 |
| C-H | CCN(C=O)C[CH]F + [H] (hydrogen atom) | 422 |

### C=CCNC(=O)OCS

| bond | radicals formed | enthalpy of homolysis (kJ/mol) |
| --- | --- | --- |
| C-C | [CH]=C (vinyl radical) + [CH2]NC(=O)OCS | 394 |
| C-N | [CH2]C=C (allyl radical) + [NH]C(=O)OCS | 344 |
| C-N | C=CC[NH] + O=[C]OCS | 432 |
| C-O | C=CCN[C]=O + [O]CS | 415 |
| C-O | C=CCNC([O])=O + [CH2]S | 350 |
| C-S | [CH2]OC(=O)NCC=C + [SH] (sulfanyl radical) | 313 |
| C-H | [CH]=CCNC(=O)OCS + [H] (hydrogen atom) | 467 |
| C-H | C=[C]CNC(=O)OCS + [H] (hydrogen atom) | 457 |
| C-H | C=C[CH]NC(=O)OCS + [H] (hydrogen atom) | 333 |
| N-H | C=CC[N]C(=O)OCS + [H] (hydrogen atom) | 456 |
| C-H | C=CCNC(=O)O[CH]S + [H] (hydrogen atom) | 406 |
| S-H | C=CCNC(=O)OC[S] + [H] (hydrogen atom) | 368 |